Calculated bond lengths and angles of Cc1nc(Br)nn1[C@@](c1cnsn1)([C@H](Cl)[N+](=O)[O-])C(C)(C)C (isolated molecules, atoms numbered as in the SMILES, hydrogens last):

bond: length (Å)
C1-C2: 1.490
C2:N3: 1.325
N3:C4: 1.348
C4-Br5: 1.856
C4:N6: 1.312
N6:N7: 1.367
N7-C8: 1.479
C8-C9: 1.523
C9:C10: 1.428
C10:N11: 1.318
N11:S12: 1.625
S12:N13: 1.620
C8-C14: 1.563
C14-Cl15: 1.763
C14-N16: 1.510
N16=O17: 1.216
N16-O18: 1.220
C8-C19: 1.590
C19-C20: 1.538
C19-C21: 1.533
C19-C22: 1.535
N7:C2: 1.362
N13:C9: 1.320
C1-H23: 1.086
C1-H24: 1.089
C1-H25: 1.084
C10-H26: 1.077
C14-H27: 1.079
C20-H28: 1.084
C20-H29: 1.090
C20-H30: 1.087
C21-H31: 1.089
C21-H32: 1.087
C21-H33: 1.089
C22-H34: 1.087
C22-H35: 1.089
C22-H36: 1.090

angle: value (degrees)
C1-C2-N3: 121.9
C1-C2-N7: 128.6
N3-C2-N7: 109.4
C2-N3-C4: 103.1
N3-C4-Br5: 122.8
N3-C4-N6: 116.0
Br5-C4-N6: 121.1
C4-N6-N7: 102.1
N6-N7-C8: 118.0
N6-N7-C2: 109.3
C8-N7-C2: 132.4
N7-C8-C9: 107.0
N7-C8-C14: 104.2
N7-C8-C19: 109.0